# Computed enthalpies of isomers of C15H23F3O2 (isolated molecules, 298.15 K, ±0.3 kcal/mol)

isomer: relative enthalpy (kcal/mol)
COC(=O)[C@@H]1CC[C@@H]2CCCCC[C@@H]2C[C@H]1C(F)(F)F: 0.0
COC(=O)[C@@H]1CC[C@@H]2CCCCC[C@H]2C[C@H]1C(F)(F)F: 0.9
COC(=O)[C@@H]1CC[C@H]2CCCCC[C@@H]2C[C@@H]1C(F)(F)F: 3.7
COC(=O)[C@@H]1CC[C@@H]2CCCCC[C@H]2C[C@@H]1C(F)(F)F: 4.4